**Calculated reaction enthalpies from bond strengths (isolated molecules, 298.15 K, bond dissociation enthalpies in kcal/mol, from a machine-learned potential, ±0.5 kcal/mol)**

CC(=O)C(=O)CC(C)C + OO -> CC(=O)O + CC(C)CC(=O)O: ΔH -95.2 kcal/mol
  broken: C-C in CC(=O)C(=O)CC(C)C 73.4, O-O in OO 50.1
  formed: C-O in CC(=O)O 109.3, C-O in CC(C)CC(=O)O 109.4